## Calculated enthalpies of isomers of C5H10BFO2S (isolated molecules, 298.15 K, machine-learned potential, ±0.009 eV)

{"isomer": "OB(O)[C@H]1CSC[C@@H](F)C1", "relative_enthalpy_ev": 0.042}
{"isomer": "OB(O)[C@H]1CSC[C@H](F)C1", "relative_enthalpy_ev": 0.000}